**Conformers, computed (isolated molecules, atoms numbered as in the SMILES, hydrogens last, from a machine-learned potential, ±0.4 kJ/mol)**

**N[C@H]1C[C@H]2CCC[C@H](NC(=O)c3ccncc3)[C@@H]2C1**

conformer: shape | ΔE (kJ/mol)
1: H20-N1-C2-C3 177°; C7-C8-N9-C10 142°; C8-N9-C10-O11 1°; N9-C10-C12-C13 -27°; C3 on C4 equatorial; N9 on C8 axial; C19 on C18 equatorial | 0.00
2: H20-N1-C2-C3 176°; C7-C8-N9-C10 146°; C8-N9-C10-O11 -2°; N9-C10-C12-C13 -157°; C3 on C4 equatorial; N9 on C8 axial; C19 on C18 equatorial | 0.00
3: H20-N1-C2-C3 175°; C7-C8-N9-C10 81°; C8-N9-C10-O11 3°; N9-C10-C12-C13 160°; C3 on C4 equatorial; N9 on C8 axial; C19 on C18 equatorial | 1.36
4: H20-N1-C2-C3 175°; C7-C8-N9-C10 87°; C8-N9-C10-O11 -1°; N9-C10-C12-C13 27°; C3 on C4 equatorial; N9 on C8 axial; C19 on C18 equatorial | 1.77
5: H20-N1-C2-C3 180°; C7-C8-N9-C10 143°; C8-N9-C10-O11 1°; N9-C10-C12-C13 158°; C3 on C4 equatorial; N9 on C8 axial; C19 on C18 equatorial | 3.00

**N[C@H]1C[C@H]2CCC[C@@H](NC(=O)c3ccncc3)[C@H]2C1**

1: H20-N1-C2-C3 65°; C7-C8-N9-C10 -159°; C8-N9-C10-O11 4°; N9-C10-C12-C13 157°; C3 on C4 equatorial; N9 on C8 equatorial; C19 on C18 axial | 0.00
2: H20-N1-C2-C3 65°; C7-C8-N9-C10 -156°; C8-N9-C10-O11 2°; N9-C10-C12-C13 -158°; C3 on C4 equatorial; N9 on C8 equatorial; C19 on C18 axial | 0.36
3: H20-N1-C2-C3 65°; C7-C8-N9-C10 -90°; C8-N9-C10-O11 -1°; N9-C10-C12-C13 -26°; C3 on C4 equatorial; N9 on C8 equatorial; C19 on C18 axial | 1.79
4: H20-N1-C2-C3 -64°; C7-C8-N9-C10 -151°; C8-N9-C10-O11 2°; N9-C10-C12-C13 26°; C3 on C4 equatorial; N9 on C8 equatorial; C19 on C18 axial | 5.15
5: H20-N1-C2-C3 179°; C7-C8-N9-C10 -80°; C8-N9-C10-O11 -1°; N9-C10-C12-C13 160°; C3 on C4 equatorial; N9 on C8 equatorial; C19 on C18 axial | 5.42

**N[C@H]1C[C@H]2CCCC[C@H]2S1**

1: H11-N1-C2-C3 174°; C3 on C4 axial; S10 on C9 equatorial | 0.00
2: H11-N1-C2-C3 175°; C3 on C4 equatorial; S10 on C9 axial | 3.72
3: H11-N1-C2-C3 76°; C3 on C4 equatorial; S10 on C9 axial | 10.46
4: H11-N1-C2-C3 69°; C3 on C4 axial; S10 on C9 equatorial | 11.31

**N[C@H]1C[C@@H]2CCCC[C@H]2S1**

1: H11-N1-C2-C3 -65°; C3 on C4 equatorial; S10 on C9 equatorial | 0.00
2: H11-N1-C2-C3 -159°; C3 on C4 equatorial; S10 on C9 equatorial | 6.22
3: H11-N1-C2-C3 60°; C3 on C4 equatorial; S10 on C9 equatorial | 7.79
4: H11-N1-C2-C3 178° | 23.99
5: H11-N1-C2-C3 83° | 29.82

**N[C@H]1C[C@@H]2CCCC[C@@H]2S1**

1: H11-N1-C2-C3 -67°; C3 on C4 equatorial; S10 on C9 axial | 0.00
2: H11-N1-C2-C3 -55°; C3 on C4 equatorial; S10 on C9 axial | 10.09
3: H11-N1-C2-C3 -174°; C3 on C4 equatorial; S10 on C9 axial | 13.97
4: H11-N1-C2-C3 -63° | 16.48
5: H11-N1-C2-C3 -66° | 18.61

**N[C@H]1C[C@H]2CCO[C@@H](CO)C[C@H]21**

1: H13-N1-C2-C3 -61°; O7-C8-C9-O10 -55°; C8-C9-O10-H26 47°; hydrogen bond O10-H···O7 2.19 Å | 0.00
2: H13-N1-C2-C3 79°; O7-C8-C9-O10 -55°; C8-C9-O10-H26 47°; hydrogen bond O10-H···O7 2.19 Å | 0.45
3: H13-N1-C2-C3 -61°; O7-C8-C9-O10 62°; C8-C9-O10-H26 -54° | 3.25
4: H13-N1-C2-C3 176°; O7-C8-C9-O10 62°; C8-C9-O10-H26 -52° | 9.22
5: H13-N1-C2-C3 81°; O7-C8-C9-O10 -170°; C8-C9-O10-H26 -73° | 12.93